**Calculated bond dissociation enthalpy by substituent (gas phase, 298.15 K, ±2 kJ/mol)**

substituent	molecule	product	bond dissociation enthalpy (kJ/mol)
ethyl	CCCc1cccc(CO)c1	CC[CH]c1cccc(CO)c1 + [H]	368
carboxymethyl	O=C(O)CCc1cccc(CO)c1	O=C(O)C[CH]c1cccc(CO)c1 + [H]	370
H	Cc1cccc(CO)c1	[CH2]c1cccc(CO)c1 + [H]	375
benzyl	OCc1cccc(CCc2ccccc2)c1	OCc1cccc([CH]Cc2ccccc2)c1 + [H]	379
propargyl	C#CCCc1cccc(CO)c1	C#CC[CH]c1cccc(CO)c1 + [H]	372
allyl	C=CCCc1cccc(CO)c1	C=CC[CH]c1cccc(CO)c1 + [H]	369
cyclobutyl	OCc1cccc(CC2CCC2)c1	OCc1cccc([CH]C2CCC2)c1 + [H]	368